# Isomers (computed, isolated molecules, 298.15 K)

## C11H10BrFN6O4S (±1.4 kJ/mol)

isomer,ΔH relative to the lowest isomer listed (kJ/mol)
COc1c(/N=C\n2cnnc2Br)c(F)cc(C(N)=O)c1S(N)(=O)=O,16
COc1c(/N=C/n2cnnc2Br)c(F)cc(C(N)=O)c1S(N)(=O)=O,0

## C4H5NO3 (±0.8 kJ/mol)

isomer,ΔH relative to the lowest isomer listed (kJ/mol)
O=C[C@H]1C(=O)N[C@@H]1O,8
O=C[C@H]1C(=O)N[C@H]1O,0

## C4H5FO2 (±0.7 kJ/mol)

isomer,ΔH relative to the lowest isomer listed (kJ/mol)
O=C(O)C/C=C\F,0
O=C(O)C/C=C/F,4

## C11H19NO2S2 (±1.1 kJ/mol)

isomer,ΔH relative to the lowest isomer listed (kJ/mol)
O=C[C@H]1C[C@@H](SCN2CC[C@H](O)C2)CCS1,8
O=C[C@H]1C[C@H](SCN2CC[C@@H](O)C2)CCS1,0
O=C[C@H]1C[C@H](SCN2CC[C@H](O)C2)CCS1,13
O=C[C@H]1C[C@@H](SCN2CC[C@@H](O)C2)CCS1,11

## C11H10N4O5S (±1.3 kJ/mol)

isomer,ΔH relative to the lowest isomer listed (kJ/mol)
COC(=O)c1cnnc(S[C@]2(C#N)O[C@@H]3OCN[C@H]3O2)c1,155
COC(=O)c1cnnc(S[C@]2(C#N)O[C@@H]3OCN[C@@H]3O2)c1,7
COC(=O)c1cnnc(S[C@]2(C#N)O[C@H]3OCN[C@@H]3O2)c1,157
COC(=O)c1cnnc(S[C@]2(C#N)O[C@H]3OCN[C@H]3O2)c1,0

## C7H11F3N2O4 (±3 kJ/mol)

isomer,ΔH relative to the lowest isomer listed (kJ/mol)
COC(=O)N1CNC[C@H](O)[C@@H]1OC(F)(F)F,0
CO[C@H]1NCC[C@@H](OC(F)(F)F)[C@@H]1[N+](=O)[O-],314

## C20H25N3O (±1.4 kJ/mol)

isomer,ΔH relative to the lowest isomer listed (kJ/mol)
C[C@H](C1Cc2ccccc2C1)[C@H](O)c1cnc2c(n1)CCNCC2,6
C[C@H](C1Cc2ccccc2C1)[C@@H](O)c1cnc2c(n1)CCNCC2,0

## C12H12N2O (±1 kJ/mol)

isomer,ΔH relative to the lowest isomer listed (kJ/mol)
C/N=C(/Cc1ccc(C#N)cc1)[C@H]1CO1,2
C/N=C(\Cc1ccc(C#N)cc1)[C@H]1CO1,0